# Electron affinities of radicals, computed (isolated molecules, 298.15 K, ±2 kJ/mol)

radical	anion	electron affinity (kJ/mol)
N#CC([NH])(O)CC(F)(F)F	N#CC([NH-])(O)CC(F)(F)F	259.9
N#CC(N)([O])CC(F)(F)F	N#CC(N)([O-])CC(F)(F)F	331.8
N#C[CH]C(N)(O)C1CO1	N#C[CH-]C(N)(O)C1CO1	193.6
N#CCC([NH])(O)C1CO1	N#CCC([NH-])(O)C1CO1	213.2
N#CCC(N)([O])C1CO1	N#CCC(N)([O-])C1CO1	286.8
N#C[CH]C(N)(O)CC(=O)O	N#C[CH-]C(N)(O)CC(=O)O	232.9
N#CCC(N)(O)[CH]C(=O)O	N#CCC(N)(O)[CH-]C(=O)O	265.8
N#CCC(N)(O)CC([O])=O	N#CCC(N)(O)CC(=O)[O-]	425.8
N#C[CH]C(N)(O)Cc1ccc(F)cc1	N#C[CH-]C(N)(O)Cc1ccc(F)cc1	210.2
N#CCC([NH])(O)Cc1ccc(F)cc1	N#CCC([NH-])(O)Cc1ccc(F)cc1	218.9
N#CCC(N)([O])Cc1ccc(F)cc1	N#CCC(N)([O-])Cc1ccc(F)cc1	292.5
N#C[CH]C(N)(O)c1ccc([N+](=O)[O-])cc1	N#C[CH-]C(N)(O)c1ccc([N+](=O)[O-])cc1	246.0
N#CCC([NH])(O)c1ccc([N+](=O)[O-])cc1	N#CCC([NH-])(O)c1ccc([N+](=O)[O-])cc1	258.9
N#CCC(N)([O])c1ccc([N+](=O)[O-])cc1	N#CCC(N)([O-])c1ccc([N+](=O)[O-])cc1	330.7
N#C[CH]CC(N)(O)O	N#C[CH-]CC(N)(O)O	165.6
N#CCCC([NH])(O)O	N#CCCC([NH-])(O)O	223.0
N#CCCC(N)([O])O	N#CCCC(N)([O-])O	298.0
N#C[CH]CC(N)(O)[N+](=O)[O-]	N#C[CH-]CC(N)(O)[N+](=O)[O-]	205.0
N#Cc1ccc(C([NH])(O)CC(N)=O)cc1	N#Cc1ccc(C([NH-])(O)CC(N)=O)cc1	231.7
N#Cc1ccc(C(N)([O])CC(N)=O)cc1	N#Cc1ccc(C(N)([O-])CC(N)=O)cc1	347.6
N#Cc1ccc(C(N)(O)[CH]C(N)=O)cc1	N#Cc1ccc(C(N)(O)[CH-]C(N)=O)cc1	246.5
N#Cc1ccc(C(N)(O)CC([NH])=O)cc1	N#Cc1ccc(C(N)(O)CC([NH-])=O)cc1	371.0
N#Cc1ccc(C([NH])(O)CC2CC2)cc1	N#Cc1ccc(C([NH-])(O)CC2CC2)cc1	210.7
N#Cc1ccc(C(N)([O])CC2CC2)cc1	N#Cc1ccc(C(N)([O-])CC2CC2)cc1	281.0
N#Cc1ccc(CC([NH])O)cc1	N#Cc1ccc(CC([NH-])O)cc1	196.4
N#Cc1ccc(CC(N)[O])cc1	N#Cc1ccc(CC(N)[O-])cc1	264.7
[NH]C(=O)C(N)(O)C[SiH3]	[NH-]C(=O)C(N)(O)C[SiH3]	341.5
[NH]C(O)(C[SiH3])C(N)=O	[NH-]C(O)(C[SiH3])C(N)=O	188.7